## Isomers, computed (gas phase, 298.15 K, ±0.013 eV)

### C2H4ClNOS

| isomer | relative enthalpy (eV) |
| --- | --- |
| O=N[C@@H](Cl)CS | 0.751 |
| O/N=C(\Cl)CS | 0.000 |

### C12H17N3

| isomer | relative enthalpy (eV) |
| --- | --- |
| Cc1ncc2c(n1)[C@@H]1CCNC[C@H]1CC2 | 0.000 |
| Cc1ncc2c(n1)[C@@H]1CCNC[C@@H]1CC2 | 0.015 |

### C7H11NO3

| isomer | relative enthalpy (eV) |
| --- | --- |
| COC/N=C/C=C/C(=O)OC | 1.673 |
| CC#CCOC(=O)OCCN | 1.856 |
| C=CCCOC(=O)CC(N)=O | 0.000 |
| C=C(C)/C=N/OC(=O)CCO | 2.146 |

### C15H23N3O3S

| isomer | relative enthalpy (eV) |
| --- | --- |
| C[C@@H]1OCC[C@@H]1CO[C@H](S)C(C)(C)c1ccc(/C=N/O)nn1 | 0.000 |
| C[C@@H]1OCC[C@@H]1CO[C@@H](S)C(C)(C)c1ccc(/C=N\O)nn1 | 0.035 |
| C[C@@H]1OCC[C@H]1CO[C@@H](S)C(C)(C)c1ccc(/C=N\O)nn1 | 0.025 |
| C[C@@H]1OCC[C@H]1CO[C@H](S)C(C)(C)c1ccc(/C=N\O)nn1 | 0.076 |